Conformers of CC(=O)NCC(=O)C(=O)CCN (computed, gas phase, atoms numbered as in the SMILES, hydrogens last, ±0.1 kcal/mol):

conformer: shape | ΔE (kcal/mol)
1: C1-C2-N4-C5 178°; C2-N4-C5-C6 -174°; N4-C5-C6-O7 0°; C5-C6-C8-O9 24°; C6-C8-C10-C11 89° | 0.00
2: C1-C2-N4-C5 176°; C2-N4-C5-C6 -168°; N4-C5-C6-O7 -1°; C5-C6-C8-O9 26°; C6-C8-C10-C11 88° | 0.01
3: C1-C2-N4-C5 176°; C2-N4-C5-C6 -39°; N4-C5-C6-O7 152°; C5-C6-C8-O9 -33°; C6-C8-C10-C11 -170° | 0.48
4: C1-C2-N4-C5 -179°; C2-N4-C5-C6 178°; N4-C5-C6-O7 0°; C5-C6-C8-O9 0°; C6-C8-C10-C11 177° | 1.15
5: C1-C2-N4-C5 168°; C2-N4-C5-C6 -90°; N4-C5-C6-O7 -1°; C5-C6-C8-O9 -23°; C6-C8-C10-C11 -54° | 1.32